Distorted molecules, calculated positions (bohr), displacements from the relaxed shape (bohr), forces (hartree/bohr, ±0.00018) and work on the way back, half of force times distance (hartree). Atoms in the order of the SMILES, hydrogens last

**CC(C)C/C(CO)=N/O**

atom x y z dx dy dz Fx Fy Fz work
C1 -0.528 -2.963 2.318 0.021 -0.101 0.265 0.1150 0.0317 -0.2895 0.0388
C2 -1.967 -1.816 -0.082 -0.062 -0.313 0.009 0.1178 0.1843 0.0798 0.0321
C3 -3.520 -3.266 -1.397 0.174 0.021 0.073 -0.1386 -0.1249 -0.0429 0.0149
C4 0.008 -0.249 -2.151 0.023 0.121 -0.177 -0.0465 0.0024 0.0369 0.0037
C5 1.456 1.806 -0.719 -0.211 0.230 0.087 0.1402 -0.1569 -0.0608 0.0355
C6 0.760 4.002 0.395 0.190 -0.014 0.219 -0.1204 0.0850 -0.0498 0.0175
O7 0.985 4.267 2.840 0.167 0.018 0.010 -0.2133 0.0484 0.0357 0.0172
N8 3.998 1.038 -0.652 -0.019 -0.006 -0.010 -0.0735 0.0655 0.0199 -0.0004
O9 5.475 3.238 0.785 0.119 0.197 0.238 -0.0270 -0.0408 -0.0240 0.0085
H10 -1.787 -3.454 3.172 0.119 0.250 -0.178 -0.2453 -0.1178 0.1884 0.0461
H11 0.562 -1.835 3.083 -0.087 -0.260 -0.042 0.0978 0.1197 0.0772 0.0214
H12 0.624 -4.245 1.404 -0.021 0.124 0.099 0.0204 -0.0462 -0.0045 0.0033
H13 -3.005 -0.025 0.752 0.013 -0.063 0.031 0.0117 -0.0331 -0.0147 -0.0009
H14 -2.621 -4.968 -2.203 0.022 -0.109 0.094 -0.0030 0.0015 0.0051 -0.0001
H15 -5.223 -4.001 0.019 -0.130 0.071 0.198 0.0395 0.0106 -0.0373 0.0059
H16 -4.526 -2.403 -2.986 0.170 -0.081 0.005 0.0028 0.0044 0.0047 -0.0001
H17 -1.222 0.463 -3.733 -0.162 -0.045 -0.205 0.0096 -0.0001 0.0193 0.0028
H18 1.230 -1.625 -2.975 0.075 0.246 -0.204 0.0158 -0.0061 -0.0022 -0.0001
H19 -1.327 4.209 0.183 0.117 0.126 0.410 0.0073 -0.0015 -0.0134 0.0024
H20 1.471 5.518 -0.789 -0.010 -0.073 0.014 0.0115 0.0120 0.0011 0.0005
H21 2.469 3.986 3.059 -0.134 -0.227 -0.110 0.2634 -0.0435 0.0651 0.0163
H22 7.001 2.298 0.610 -0.060 -0.132 0.105 0.0148 0.0053 0.0058 0.0005

Sum of the work: 0.2657 hartree. Energy above the relaxed shape: 0.2472 hartree

**COCNC(=O)CN**

atom x y z dx dy dz Fx Fy Fz work
C1 -2.197 -0.206 4.332 0.204 -0.025 0.003 -0.0390 -0.0592 0.0511 0.0032
O2 0.275 1.319 4.288 0.306 0.268 -0.216 -0.1380 -0.3202 0.4951 0.1175
C3 0.462 2.268 2.507 -0.105 -0.153 0.190 0.1660 0.3212 -0.4481 0.0759
N4 1.064 0.882 0.294 -0.027 0.030 0.132 0.0389 -0.0691 -0.0884 0.0074
C5 -0.757 0.550 -1.657 -0.136 0.121 0.037 0.3931 -0.1641 0.0142 0.0364
O6 -2.607 1.238 -1.915 0.107 -0.149 -0.134 -0.3685 0.1490 -0.0276 0.0290
C7 0.208 -1.413 -4.118 -0.030 -0.005 -0.384 0.0928 -0.0897 0.2181 0.0430
N8 3.037 -1.975 -4.005 0.097 -0.025 -0.359 -0.0868 -0.1129 0.0333 0.0088
H9 -3.898 0.951 4.060 0.006 -0.219 0.142 0.0151 0.0178 0.0062 0.0015
H10 -2.769 -1.768 2.822 -0.376 -0.148 -0.030 0.0413 0.0291 0.0240 0.0103
H11 -2.535 -1.291 6.444 0.205 -0.220 0.298 0.0208 0.0362 -0.0620 0.0111
H12 -0.759 3.665 1.791 0.221 -0.011 0.009 -0.0426 0.0201 -0.0062 0.0048
H13 2.283 3.743 2.923 0.037 0.235 0.137 -0.0262 -0.0235 -0.0216 0.0047
H14 2.818 -0.307 -0.208 0.107 -0.167 -0.252 -0.0600 0.0424 0.0252 0.0099
H15 -0.785 -3.123 -3.423 0.021 0.030 -0.024 0.0015 0.0102 -0.0214 -0.0004
H16 -0.357 -0.492 -5.467 0.076 0.150 0.058 -0.0642 0.0864 -0.1542 0.0004
H17 3.489 -3.714 -4.916 0.178 -0.053 -0.515 -0.0078 0.0405 0.0146 0.0055
H18 3.848 -0.618 -4.684 -0.074 0.047 -0.022 0.0636 0.0858 -0.0524 -0.0002

Sum of the work: 0.3687 hartree. Energy above the relaxed shape: 0.3249 hartree

**CCC(C)(C)OC(F)(F)F**

atom x y z dx dy dz Fx Fy Fz work
C1 -2.465 2.877 2.075 0.062 0.123 -0.191 -0.0143 -0.0530 0.0292 0.0065
C2 0.066 1.719 2.202 -0.080 0.018 -0.064 0.0490 -0.0296 0.0240 0.0030
C3 0.937 -0.525 0.359 0.259 -0.223 0.100 -0.4449 0.2214 -0.0281 0.0837
C4 -0.674 -2.533 0.489 0.443 0.001 0.019 -0.1354 -0.0146 -0.1170 0.0311
C5 3.095 -0.807 0.539 -0.322 0.340 0.107 0.5757 -0.1189 0.0038 0.1127
O6 0.235 1.409 -2.312 -0.117 0.302 -0.201 0.0252 -0.0781 0.1584 0.0292
C7 -0.040 -0.208 -4.119 0.086 -0.152 0.164 -0.1071 0.0164 0.0411 0.0025
F8 0.280 1.315 -5.722 0.083 -0.280 0.420 0.0212 0.1470 -0.2433 0.0708
F9 -2.321 -1.286 -4.574 0.182 -0.362 -0.118 -0.0817 0.0166 0.0287 0.0121
F10 1.119 -2.081 -4.737 -0.266 -0.041 0.005 0.1586 -0.1399 0.0118 0.0182
H11 -3.867 1.675 3.032 0.046 0.345 0.232 -0.0039 -0.0091 -0.0216 0.0042
H12 -2.464 4.205 3.510 0.213 -0.094 -0.105 0.0031 0.0497 0.0133 0.0027
H13 -2.873 3.380 0.207 0.155 -0.098 -0.201 -0.0148 0.0152 -0.0193 0.0000
H14 1.442 3.288 1.895 -0.055 0.056 -0.077 -0.0026 -0.0171 0.0044 0.0006
H15 0.516 0.697 4.075 -0.066 -0.164 -0.025 -0.0101 0.0271 -0.0164 0.0017
H16 -3.630 -2.033 0.255 -0.556 -0.064 0.032 0.0808 -0.0038 0.0007 0.0223
H17 -0.917 -3.209 2.143 -0.018 0.134 -0.208 -0.0040 -0.0549 0.1174 0.0159
H18 -0.420 -3.871 -1.003 0.253 0.122 -0.097 0.0007 -0.0150 -0.0008 0.0008
H19 3.820 -1.752 2.476 0.057 0.200 0.180 -0.0218 0.0230 -0.0372 0.0017
H20 4.044 -2.554 -0.937 0.187 0.012 0.048 -0.0281 0.0422 0.0367 0.0015
H21 4.678 0.756 0.126 0.011 0.290 -0.047 -0.0459 -0.0244 0.0140 0.0041

Sum of the work: 0.4251 hartree. Energy above the relaxed shape: 0.4138 hartree

**C=C/C=C(\C(=O)OC)C(=O)C1CC1**

atom x y z dx dy dz Fx Fy Fz work
C1 -2.021 -7.481 -2.952 0.000 0.000 0.000 0.0003 -0.0005 -0.0003 0.0000
C2 -0.567 -5.560 -2.171 0.000 0.000 0.000 0.0004 0.0002 0.0003 0.0000
C3 -1.689 -3.252 -1.222 0.000 0.000 0.000 -0.0002 -0.0005 -0.0003 0.0000
C4 -0.482 -1.184 -0.348 0.000 0.000 0.000 0.0001 0.0008 0.0005 0.0000
C5 2.319 -1.052 -0.211 0.000 0.000 0.000 -0.0011 -0.0013 -0.0022 0.0000
O6 3.782 -1.968 -1.700 0.000 0.000 0.000 -0.0002 -0.0001 0.0003 0.0000
O7 3.056 0.203 1.869 0.000 0.000 0.000 0.0066 0.0019 0.0001 0.0000
C8 5.738 0.406 2.163 0.000 0.000 0.000 0.0222 0.0348 -0.0520 0.0000
C9 -2.067 0.998 0.519 0.000 0.000 0.000 0.0003 -0.0004 -0.0002 0.0000
O10 -4.204 0.649 1.293 0.000 0.000 0.000 -0.0004 -0.0001 0.0001 0.0000
C11 -1.027 3.586 0.254 0.000 0.000 0.000 0.0003 0.0004 -0.0002 0.0000
C12 -1.813 5.493 2.236 0.000 0.000 0.000 0.0000 0.0001 -0.0004 0.0000
C13 -2.925 5.644 -0.339 0.000 0.000 0.000 0.0004 -0.0002 0.0005 0.0000
H14 -4.060 -7.345 -2.909 0.000 0.000 0.000 -0.0004 0.0000 0.0001 0.0000
H15 -1.205 -9.217 -3.649 0.000 0.000 0.000 -0.0001 0.0003 0.0000 0.0000
H16 1.468 -5.694 -2.245 0.000 0.000 0.000 -0.0002 0.0000 0.0000 0.0000
H17 -3.737 -3.178 -1.165 0.000 0.000 0.000 0.0000 0.0000 0.0000 0.0000
H18 6.591 -1.460 2.240 0.000 0.000 0.000 0.0013 0.0016 -0.0038 0.0000
H19 6.713 1.658 0.275 0.163 0.208 -0.315 -0.0299 -0.0396 0.0597 0.0160
H20 6.020 1.409 3.926 0.000 0.000 0.000 0.0009 0.0025 -0.0025 0.0000
H21 0.841 3.774 -0.539 0.000 0.000 0.000 -0.0001 -0.0001 0.0002 0.0000
H22 -0.418 6.873 2.785 0.000 0.000 0.000 0.0000 -0.0001 0.0000 0.0000
H23 -3.003 4.758 3.720 0.000 0.000 0.000 0.0000 0.0001 0.0001 0.0000
H24 -4.852 5.019 -0.559 0.000 0.000 0.000 -0.0002 -0.0001 -0.0001 0.0000
H25 -2.295 7.126 -1.587 0.000 0.000 0.000 0.0000 0.0002 -0.0001 0.0000

Sum of the work: 0.0160 hartree. Energy above the relaxed shape: 0.0196 hartree